# Computed reaction energies (gas phase, 298.15 K, machine-learned potential, ±2 kJ/mol)

reaction: type; reaction enthalpy (kJ/mol); Gibbs energy of reaction (kJ/mol)
COC1CCNC1CO + ClCl ⇌ OCC1NCCC1OCCl + Cl: chlorination of a saturated carbon; -135; -132
COC1CCNCS1 + OO ⇌ COC1CCNCS1=O + O: oxidation of the sulfur atom with hydrogen peroxide; -216; -210
COC1CCNN1 + ClCl ⇌ ClCOC1CCNN1 + Cl: chlorination of a saturated carbon; -125; -122
COC1CCNS1 + ClCl ⇌ COC1CC(Cl)NS1 + Cl: chlorination of a saturated carbon; -127; -124